**Reaction enthalpies from bond strengths, computed (gas phase, 298.15 K, bond dissociation enthalpies in kcal/mol, from a machine-learned potential, ±0.6 kcal/mol)**

COC(=O)c1ccno1 + chlorine, ClCl → O=C(OCCl)c1ccno1 + hydrogen chloride, Cl; broken C-H in COC(=O)c1ccno1 99.7, Cl-Cl in chlorine, ClCl 57.8; formed C-Cl in O=C(OCCl)c1ccno1 81.7, H-Cl in hydrogen chloride, Cl 103.0; ΔH 157.5 - 184.7 = -27.2 kcal/mol

COCc1cc(-c2ccc(C)cc2)on1 + hydrogen chloride, Cl → COCc1cc(-c2ccc(C)cc2Cl)on1 + hydrogen, [H][H]; broken C-H in COCc1cc(-c2ccc(C)cc2)on1 112.8, Cl-H in hydrogen chloride, Cl 103.0; formed C-Cl in COCc1cc(-c2ccc(C)cc2Cl)on1 95.0, H-H in hydrogen, [H][H] 104.1; ΔH 215.8 - 199.1 = 16.7 kcal/mol

COCc1cc(-c2ccc(F)cc2)on1 + ammonia, N → methylamine, CN + OCc1cc(-c2ccc(F)cc2)on1; broken C-O in COCc1cc(-c2ccc(F)cc2)on1 84.8, N-H in ammonia, N 107.2; formed C-N in methylamine, CN 84.2, O-H in OCc1cc(-c2ccc(F)cc2)on1 106.1; ΔH 192.0 - 190.3 = 1.7 kcal/mol

COCc1cc(C(C)=O)on1 + hydrogen, [H][H] → CC(=O)c1cc(CO)no1 + methane, C; broken O-C in COCc1cc(C(C)=O)on1 84.9, H-H in hydrogen, [H][H] 104.1; formed O-H in CC(=O)c1cc(CO)no1 106.2, C-H in methane, C 104.7; ΔH 189.0 - 210.9 = -21.9 kcal/mol

COc1cc(C(C)(C)C)on1 + chloromethane, CCl → dimethyl ether, COC + CC(C)(C)c1cc(Cl)no1; broken O-C in COc1cc(C(C)(C)C)on1 107.8, C-Cl in chloromethane, CCl 83.6; formed O-C in dimethyl ether, COC 83.5, C-Cl in CC(C)(C)c1cc(Cl)no1 98.0; ΔH 191.4 - 181.5 = 9.9 kcal/mol